Conformers, calculated (isolated molecules, atoms numbered as in the SMILES, hydrogens last, from a machine-learned potential, ±0.4 kJ/mol)

CCO[C@H]([C@@H](C)c1cc(C(N)=O)oc1F)[N+](=O)[O-]:

conformer,shape,ΔE (kJ/mol)
1,C1-C2-O3-C4 178°; C2-O3-C4-C5 -164°; O3-C4-C5-C6 -56°; C4-C5-C7-C8 -68°; C8-C9-C10-N11 -179°,0.00
2,C1-C2-O3-C4 176°; C2-O3-C4-C5 -175°; O3-C4-C5-C6 63°; C4-C5-C7-C8 -67°; C8-C9-C10-N11 179°,4.76
3,C1-C2-O3-C4 -75°; C2-O3-C4-C5 -160°; O3-C4-C5-C6 65°; C4-C5-C7-C8 112°; C8-C9-C10-N11 -179°,12.18
4,C1-C2-O3-C4 82°; C2-O3-C4-C5 -168°; O3-C4-C5-C6 174°; C4-C5-C7-C8 -90°; C8-C9-C10-N11 178°,13.03
5,C1-C2-O3-C4 82°; C2-O3-C4-C5 -170°; O3-C4-C5-C6 177°; C4-C5-C7-C8 82°; C8-C9-C10-N11 -179°,13.62

CCO[C@H](C(F)F)C(F)(F)c1nnc(S(N)(=O)=O)o1:

conformer,shape,ΔE (kJ/mol)
1,C1-C2-O3-C4 -177°; C2-O3-C4-C5 -105°; O3-C4-C5-F6 178°; O3-C4-C8-F9 65°; C4-C8-C11-N12 -40°,0.00
2,C1-C2-O3-C4 -77°; C2-O3-C4-C5 -104°; O3-C4-C5-F6 -178°; O3-C4-C8-F9 180°; C4-C8-C11-N12 33°,6.05
3,C1-C2-O3-C4 -169°; C2-O3-C4-C5 -73°; O3-C4-C5-F6 -34°; O3-C4-C8-F9 69°; C4-C8-C11-N12 -64°,6.55
4,C1-C2-O3-C4 170°; C2-O3-C4-C5 -158°; O3-C4-C5-F6 62°; O3-C4-C8-F9 167°; C4-C8-C11-N12 -80°,9.52
5,C1-C2-O3-C4 79°; C2-O3-C4-C5 -133°; O3-C4-C5-F6 -49°; O3-C4-C8-F9 179°; C4-C8-C11-N12 -87°,11.77

CCO[C@H]([C@H](F)Oc1cc(Cl)sn1)N(C)C:

conformer,shape,ΔE (kJ/mol)
1,C1-C2-O3-C4 -178°; C2-O3-C4-C5 -165°; O3-C4-C5-F6 -170°; C4-C5-O7-C8 -160°; C5-O7-C8-C9 180°,0.00
2,C1-C2-O3-C4 -170°; C2-O3-C4-C5 -70°; O3-C4-C5-F6 87°; C4-C5-O7-C8 -160°; C5-O7-C8-C9 -177°,6.97
3,C1-C2-O3-C4 -179°; C2-O3-C4-C5 -163°; O3-C4-C5-F6 73°; C4-C5-O7-C8 -156°; C5-O7-C8-C9 -178°,9.69
4,C1-C2-O3-C4 -176°; C2-O3-C4-C5 -106°; O3-C4-C5-F6 -173°; C4-C5-O7-C8 -160°; C5-O7-C8-C9 -24°,12.19

CCOC(C)(C)[C@]1(C(F)(F)F)CCC[C@@H](CCc2cc[nH]c2)CC1:

conformer,shape,ΔE (kJ/mol)
1,C1-C2-O3-C4 176°; C2-O3-C4-C5 50°; O3-C4-C7-C8 164°; C4-C7-C8-F9 50°; C14-C15-C16-C17 -60°,0.00
2,C1-C2-O3-C4 172°; C2-O3-C4-C5 -81°; O3-C4-C7-C8 -76°; C4-C7-C8-F9 161°; C14-C15-C16-C17 -167°,4.46
3,C1-C2-O3-C4 -167°; C2-O3-C4-C5 -46°; O3-C4-C7-C8 -171°; C4-C7-C8-F9 -53°; C14-C15-C16-C17 -67°,4.99
4,C1-C2-O3-C4 -176°; C2-O3-C4-C5 -47°; O3-C4-C7-C8 -164°; C4-C7-C8-F9 70°; C14-C15-C16-C17 -75°,5.98
5,C1-C2-O3-C4 118°; C2-O3-C4-C5 -55°; O3-C4-C7-C8 -165°; C4-C7-C8-F9 71°; C14-C15-C16-C17 -70°,8.95

CCOC(C)(C)[C@H]1CCS[C@H]2CCCC[C@H]12:

conformer,shape,ΔE (kJ/mol)
1,C1-C2-O3-C4 172°; C2-O3-C4-C5 42°; O3-C4-C7-C8 160°,0.00
2,C1-C2-O3-C4 174°; C2-O3-C4-C5 168°; O3-C4-C7-C8 166°,1.11
3,C1-C2-O3-C4 -168°; C2-O3-C4-C5 77°; O3-C4-C7-C8 44°,11.91
4,C1-C2-O3-C4 114°; C2-O3-C4-C5 -60°; O3-C4-C7-C8 38°,13.41
5,C1-C2-O3-C4 177°; C2-O3-C4-C5 -60°; O3-C4-C7-C8 -87°,13.72

CCOC(C)(C)[C@H]1CCS[C@@H]2CCCC[C@@H]21:

conformer,shape,ΔE (kJ/mol)
1,C1-C2-O3-C4 173°; C2-O3-C4-C5 -64°; O3-C4-C7-C8 -68°; C4 on C7 axial; C12 on C11 equatorial; C15 on C16 axial; S10 on C11 axial; C7 on C16 equatorial,0.00
2,C1-C2-O3-C4 168°; C2-O3-C4-C5 51°; O3-C4-C7-C8 179°,0.51
3,C1-C2-O3-C4 179°; C2-O3-C4-C5 -177°; O3-C4-C7-C8 49°,2.85
4,C1-C2-O3-C4 -177°; C2-O3-C4-C5 -65°; O3-C4-C7-C8 171°,3.03
5,C1-C2-O3-C4 -179°; C2-O3-C4-C5 -56°; O3-C4-C7-C8 58°,4.49